Proton affinities of NNc1cccc(N)c1 (computed, isolated molecules, 298.15 K, machine-learned potential, ±2 kJ/mol)

| ion formed | atom | proton affinity (kJ/mol) |
| --- | --- | --- |
| NNc1cccc([NH3+])c1 | N | 906.1 |
| N[NH2+]c1cccc(N)c1 | N | 905.9 |
| Nc1cccc(N[NH3+])c1 | N | 889.3 |